Conformers (calculated, gas phase, atoms numbered as in the SMILES, hydrogens last, ±0.4 kJ/mol)

C=C[C@@H]1C[C@@H]2C[C@@H](C(=O)OC)C[C@@H](/C=N/O)C[C@@H]2SC[C@@H]1F:

conformer,shape,ΔE (kJ/mol)
1,C1-C2-C3-C4 -119°; C6-C7-C8-O9 118°; C7-C8-O10-C11 178°; C12-C13-C14-N15 -111°; C14-N15-O16-H40 179°,0.00
2,C1-C2-C3-C4 -119°; C6-C7-C8-O9 110°; C7-C8-O10-C11 177°; C12-C13-C14-N15 -120°; C14-N15-O16-H40 180°,8.08
3,C1-C2-C3-C4 -119°; C6-C7-C8-O9 12°; C7-C8-O10-C11 -178°; C12-C13-C14-N15 116°; C14-N15-O16-H40 -179°,9.20
4,C1-C2-C3-C4 -120°; C6-C7-C8-O9 17°; C7-C8-O10-C11 -177°; C12-C13-C14-N15 -118°; C14-N15-O16-H40 180°,9.59
5,C1-C2-C3-C4 -119°; C6-C7-C8-O9 102°; C7-C8-O10-C11 177°; C12-C13-C14-N15 8°; C14-N15-O16-H40 179°,12.09

C=C[C@@H]1C[C@@H]2C[C@@H](C(=O)OC)C[C@H](/C=N/O)C[C@H]2SC[C@@H]1F:

conformer,shape,ΔE (kJ/mol)
1,C1-C2-C3-C4 104°; C6-C7-C8-O9 131°; C7-C8-O10-C11 -179°; C12-C13-C14-N15 -116°; C14-N15-O16-H40 178°,0.00
2,C1-C2-C3-C4 -119°; C6-C7-C8-O9 -19°; C7-C8-O10-C11 177°; C12-C13-C14-N15 118°; C14-N15-O16-H40 -179°,0.16
3,C1-C2-C3-C4 4°; C6-C7-C8-O9 133°; C7-C8-O10-C11 178°; C12-C13-C14-N15 120°; C14-N15-O16-H40 180°,1.52
4,C1-C2-C3-C4 -116°; C6-C7-C8-O9 106°; C7-C8-O10-C11 177°; C12-C13-C14-N15 -117°; C14-N15-O16-H40 179°,7.99
5,C1-C2-C3-C4 -115°; C6-C7-C8-O9 32°; C7-C8-O10-C11 -176°; C12-C13-C14-N15 119°; C14-N15-O16-H40 -180°,8.15

C=C[C@@H]1C[C@@H]2C[C@H](C(=O)OC)C[C@H](/C=N\O)C[C@@H]2SC[C@H]1F:

conformer,shape,ΔE (kJ/mol)
1,C1-C2-C3-C4 -115°; C6-C7-C8-O9 122°; C7-C8-O10-C11 -180°; C12-C13-C14-N15 162°; C14-N15-O16-H40 -179°,0.00
2,C1-C2-C3-C4 -116°; C6-C7-C8-O9 128°; C7-C8-O10-C11 -179°; C12-C13-C14-N15 82°; C14-N15-O16-H40 179°,1.53
3,C1-C2-C3-C4 110°; C6-C7-C8-O9 -21°; C7-C8-O10-C11 177°; C12-C13-C14-N15 82°; C14-N15-O16-H40 179°,5.34
4,C1-C2-C3-C4 -124°; C6-C7-C8-O9 -94°; C7-C8-O10-C11 -176°; C12-C13-C14-N15 83°; C14-N15-O16-H40 179°,7.29
5,C1-C2-C3-C4 -117°; C6-C7-C8-O9 -68°; C7-C8-O10-C11 -179°; C12-C13-C14-N15 -69°; C14-N15-O16-H40 180°,8.08

C=C[C@@H]1C[C@@H]2C[C@@H](C(=O)OC)C[C@H]2CS1:

conformer,shape,ΔE (kJ/mol)
1,C1-C2-C3-C4 -120°; C6-C7-C8-O9 19°; C7-C8-O10-C11 -177°; C2 on C3 equatorial; C6 on C5 equatorial; C12 on C13 equatorial,0.00
2,C1-C2-C3-C4 -121°; C6-C7-C8-O9 89°; C7-C8-O10-C11 176°; C2 on C3 equatorial; C6 on C5 equatorial; C12 on C13 equatorial,0.02
3,C1-C2-C3-C4 4°; C6-C7-C8-O9 87°; C7-C8-O10-C11 176°; C2 on C3 equatorial; C6 on C5 equatorial; C12 on C13 equatorial,1.61
4,C1-C2-C3-C4 -123°; C6-C7-C8-O9 -133°; C7-C8-O10-C11 179°; C2 on C3 equatorial; C6 on C5 equatorial; C12 on C13 equatorial,3.49